Geometry of C1CC[C@@H]2NCC[C@@H]2SC1, C8H15NS, calculated (isolated molecules, Å, at the energy minimum)

Rotational constants (GHz): 1.919, 0.976, 0.720

25
C1CC[C@@H]2NCC[C@@H]2SC1 C8H15NS
C 0.333 -0.756 -2.789
H -1.929 1.824 1.770
H 0.566 0.123 -3.392
H -1.235 -1.342 -1.641
H -2.335 0.963 -0.324
H -0.213 1.349 -1.334
C -1.056 1.295 1.385
H -0.399 1.091 3.417
N -0.882 -0.471 -2.028
H -1.197 -0.334 2.774
C 1.438 -1.004 -1.751
C -0.410 0.353 -0.917
H 1.500 -2.069 -1.518
H -0.337 2.070 1.099
H 1.202 -0.719 3.150
C 0.876 -0.162 2.272
H -1.797 -0.508 0.464
S 0.964 -1.347 0.910
C 0.974 -0.220 -0.503
H 0.182 -1.595 -3.464
C -1.476 0.489 0.152
H 1.625 0.610 2.082
C -0.487 0.459 2.529
H 1.667 0.586 -0.255
H 2.424 -0.687 -2.087